## Reaction enthalpies from bond strengths, calculated (gas phase, 298.15 K, bond dissociation enthalpies in kJ/mol, ±2 kJ/mol)

CC(C)c1ccco1 + Br → Brc1ccco1 + CCC; broken C-C in CC(C)c1ccco1 461.7, Br-H in Br 364.7; formed C-Br in Brc1ccco1 359.6, C-H in CCC 411.8; ΔH 826.4 - 771.4 = 55.0 kJ/mol

CCc1ccc(-c2ccc(F)cc2)o1 + BrBr → CC(Br)c1ccc(-c2ccc(F)cc2)o1 + Br; broken C-H in CCc1ccc(-c2ccc(F)cc2)o1 347.8, Br-Br in BrBr 192.5; formed C-Br in CC(Br)c1ccc(-c2ccc(F)cc2)o1 224.2, H-Br in Br 364.7; ΔH 540.3 - 588.9 = -48.6 kJ/mol

CCc1ccc(-c2ccccc2)o1 + Br → BrCCc1ccc(-c2ccccc2)o1 + [H][H]; broken C-H in CCc1ccc(-c2ccccc2)o1 427.3, Br-H in Br 364.7; formed C-Br in BrCCc1ccc(-c2ccccc2)o1 299.4, H-H in [H][H] 435.4; ΔH 792.0 - 734.8 = 57.2 kJ/mol